**Geometry, computed (gas phase, Å, at the energy minimum)**

O=S(=O)(CCCC[C@@H]1C[C@H]2CCCC[C@@H]21)c1nc[nH]n1, C14H23N3O2S:

43
O=S(=O)(CCCC[C@@H]1C[C@H]2CCCC[C@@H]21)c1nc[nH]n1
C -1.77 2.16 2.53
C -0.47 -0.30 3.17
C 0.91 -0.98 3.34
S -0.14 -2.08 -3.66
C 1.46 -0.88 -1.77
H 1.22 0.75 -7.14
H 2.12 -1.74 -1.76
N 0.75 0.50 -6.29
H -3.03 0.44 2.79
H -1.97 -0.56 4.74
H 0.96 -2.07 3.29
H -1.18 0.97 0.81
C 0.24 0.82 2.42
H -2.55 2.69 1.97
O 0.92 -3.01 -3.89
H 0.90 0.76 -0.49
N 0.88 -0.75 -5.80
H 1.84 -1.85 0.80
H 1.43 -0.63 4.23
N -0.44 0.53 -4.46
C 0.04 -1.36 -2.05
H 0.66 1.49 3.17
O -1.50 -2.47 -3.83
H 2.38 0.22 2.11
C 1.37 -0.19 2.07
H 0.17 -1.33 0.70
C 0.14 -0.68 -4.71
C -0.71 1.61 1.56
C -2.43 1.10 3.42
C -1.44 0.22 4.20
C 1.55 -0.12 -0.45
H -0.90 0.83 4.94
H -3.13 1.59 4.10
H -0.23 2.44 1.02
H -0.69 -0.55 -2.01
H -1.29 2.91 3.17
H -1.04 -0.89 2.44
C 1.20 -0.96 0.77
H 1.79 -0.23 -2.58
H -0.26 2.28 -5.68
C -0.03 1.25 -5.49
H 2.57 0.25 -0.34
H -0.28 -2.15 -1.39

Rotational constants (GHz): 0.600, 0.125, 0.118

CS(=O)(=O)c1cscc1[N+](=O)[O-], C5H5NO4S2:

17
CS(=O)(=O)c1cscc1[N+](=O)[O-]
H 1.83 -0.07 -1.59
O -0.89 2.12 -1.46
H -2.64 0.65 -0.55
H 0.36 -0.05 -2.64
O 1.54 -1.39 2.57
S -2.63 -1.03 1.23
C 1.07 0.54 -2.06
C -0.12 -0.71 1.16
C -1.09 -1.41 1.83
H -0.93 -2.12 2.62
S 0.17 1.41 -0.81
N 1.28 -0.92 1.47
C -2.00 0.07 0.09
H 1.51 1.32 -2.67
C -0.64 0.15 0.15
O 2.09 -0.64 0.61
O 1.09 2.10 0.04

Rotational constants (GHz): 0.981, 0.721, 0.463